## Tautomers (computed, isolated molecules, 298.15 K, machine-learned potential, ±0.5 kcal/mol)

tautomer A,tautomer B,ΔH (A to B) (kcal/mol),ΔG (A to B) (kcal/mol)
O=C1CC(Br)CN1C(F)(F)F,OC1=CC(Br)CN1C(F)(F)F,19.3,19.3
CCC(=O)c1cccc([N+](=O)[O-])c1,CC=C(O)c1cccc([N+](=O)[O-])c1,10.4,9.9
[N-]=[N+]=CC(=O)Cc1ccco1,[N-]=[N+]=CC(O)=Cc1ccco1,8.6,9.1
O=C(NCBr)OCC(F)(F)F,OC(=NCBr)OCC(F)(F)F,18.9,19.2
CC1CC(S)CCC1=O,CC1CC(S)CC=C1O,10.0,10.2
CC1CC(S)CCC1=O,CC1=C(O)CCC(S)C1,8.9,8.5
NCc1nc2ccc(C(N)=O)cc2[nH]1,N=C(O)C1C=CC2=NC(CN)=NC2=C1,47.5,46.9
NCc1nc2ccc(C(N)=O)cc2[nH]1,N=C(O)c1ccc2nc(CN)[nH]c2c1,11.5,11.7
NCc1nc2ccc(C(N)=O)cc2[nH]1,NCC1=NC2=CC(C(N)=O)C=CC2=N1,35.1,34.1
NCc1nc2ccc(C(N)=O)cc2[nH]1,NCC1=Nc2cc(=C(N)O)ccc2=N1,35.9,35.1
C=C(C)c1cc(-c2ccc(C#N)cc2)[nH]n1,CC(C)=C1C=C(c2ccc(C#N)cc2)N=N1,16.1,15.7
C=C(C)c1cc(-c2ccc(C#N)cc2)[nH]n1,C=C(C)c1cc(-c2ccc(C#N)cc2)n[nH]1,-1.4,-1.4
Cc1c[nH]c(C=O)n1,C=c1cnc(=CO)[nH]1,29.4,29.3
Cc1c[nH]c(C=O)n1,Cc1cnc(C=O)[nH]1,0.1,0.1
Cc1c[nH]c(C=O)n1,CC1=NC(C=O)N=C1,22.2,21.7
Cc1c[nH]c(C=O)n1,CC1=NC(=CO)N=C1,14.7,14.8